One bond to hydrogen stretched or pressed: computed positions (nm) and forces (kJ/mol/nm, ±9); atoms in the order of the SMILES, hydrogens last

molecule                          bond     relaxed length (nm)  length (nm)  force on H, away from its neighbour (kJ/mol/nm)  energy above the relaxed shape (kJ/mol)
CC(C)CNC(=O)CS                    C4–H17   0.1089               0.1306       -3800                                            50.5
CCC[C@@H](O)[C@@H](O)CO           C4–H17   0.1091               0.1005       3487                                             13.9
Cc1ccc(C[C@@H](N)c2ccc(F)cc2)cc1  C10–H28  0.1082               0.0994       3792                                             15.2
C=C[C@@H](C=O)OC/C=C\C(F)F        C10–H22  0.1085               0.1409       -4581                                            100.4

CC(C)CNC(=O)CS:

C1: at (0.0000, -0.1938, -0.0669); force (15, 7, 74)
C2: at (-0.0754, -0.0658, -0.1003); force (-146, 228, -75)
C3: at (-0.2032, -0.0961, -0.1772); force (4, -10, -43)
C4: at (-0.1097, 0.0130, 0.0259); force (-1624, 2626, -758)
N5: at (0.0069, 0.0566, 0.0999); force (-188, 68, -148)
C6: at (0.0728, 0.1692, 0.0664); force (20, 92, -87)
O7: at (0.0377, 0.2442, -0.0233); force (49, -17, 54)
C8: at (0.1948, 0.2052, 0.1502); force (-9, 7, 2)
S9: at (0.2753, 0.0723, 0.2431); force (-11, -9, 6)
H10: at (0.0266, -0.2480, -0.1576); force (-11, 12, -6)
H11: at (0.0921, -0.1730, -0.0124); force (-8, -8, -5)
H12: at (-0.0618, -0.2598, -0.0055); force (2, -4, -2)
H13: at (-0.0117, -0.0017, -0.1615); force (13, -4, -10)
H14: at (-0.2707, -0.1574, -0.1172); force (-3, -1, 9)
H15: at (-0.2557, -0.0045, -0.2042); force (16, -9, 19)
H16: at (-0.1815, -0.1508, -0.2689); force (5, -5, 13)
H17: at (-0.1779, 0.1196, -0.0062); force (1989, -3093, 960)
H18: at (-0.1708, -0.0483, 0.0924); force (-88, 122, -24)
H19: at (0.0481, -0.0022, 0.1704); force (-38, -1, 25)
H20: at (0.1630, 0.2778, 0.2250); force (5, -7, -4)
H21: at (0.2658, 0.2548, 0.0848); force (4, 1, 0)
H22: at (0.3243, 0.0068, 0.1373); force (3, 5, 0)

CCC[C@@H](O)[C@@H](O)CO:

C1: at (-0.1903, 0.1862, 0.1864); force (-2, -24, 4)
C2: at (-0.1772, 0.1049, 0.0584); force (13, -14, -8)
C3: at (-0.0513, 0.0194, 0.0571); force (65, 50, 18)
C4: at (-0.0353, -0.0592, -0.0719); force (2791, 1640, 654)
O5: at (-0.0186, 0.0259, -0.1849); force (31, 54, -45)
C6: at (0.0783, -0.1618, -0.0674); force (76, 37, 1)
O7: at (0.0914, -0.2233, -0.1939); force (-14, -4, 5)
C8: at (0.2111, -0.1048, -0.0210); force (25, -23, 4)
O9: at (0.2405, 0.0129, -0.0965); force (-24, -11, -2)
H10: at (-0.1048, 0.2527, 0.1990); force (4, 7, -2)
H11: at (-0.2804, 0.2472, 0.1858); force (-7, 7, 3)
H12: at (-0.1946, 0.1210, 0.2737); force (1, 8, -3)
H13: at (-0.2644, 0.0401, 0.0467); force (-13, 6, -2)
H14: at (-0.1758, 0.1711, -0.0282); force (-3, -8, 8)
H15: at (0.0364, 0.0834, 0.0710); force (-6, -5, 18)
H16: at (-0.0535, -0.0505, 0.1414); force (0, 8, 0)
H17: at (-0.1200, -0.1100, -0.0906); force (-2942, -1757, -645)
H18: at (0.0669, 0.0690, -0.1740); force (8, 11, -14)
H19: at (0.0512, -0.2403, 0.0035); force (-8, -13, 11)
H20: at (0.0714, -0.1545, -0.2584); force (4, 10, -12)
H21: at (0.2879, -0.1807, -0.0370); force (-14, 19, 9)
H22: at (0.2062, -0.0808, 0.0856); force (0, 2, -6)
H23: at (0.3322, 0.0366, -0.0834); force (19, -3, 8)

Cc1ccc(C[C@@H](N)c2ccc(F)cc2)cc1:

C1: at (0.0555, 0.0774, 0.5439); force (14, 23, 5)
C2: at (0.0222, 0.0486, 0.4003); force (1, 26, -9)
C3: at (-0.0329, 0.1472, 0.3184); force (4, -15, -3)
C4: at (-0.0657, 0.1202, 0.1861); force (3, 18, 11)
C5: at (-0.0447, -0.0064, 0.1312); force (9, -21, 33)
C6: at (-0.0746, -0.0329, -0.0136); force (0, -23, -21)
C7: at (0.0407, 0.0096, -0.1058); force (-7, 19, -15)
N8: at (0.1586, -0.0705, -0.0739); force (10, 15, 21)
C9: at (0.0026, -0.0101, -0.2504); force (11, -107, -41)
C10: at (-0.0404, 0.0977, -0.3274); force (59, -3316, -1469)
C11: at (-0.0801, 0.0804, -0.4597); force (20, -106, -26)
C12: at (-0.0755, -0.0469, -0.5134); force (-17, 33, 2)
F13: at (-0.1130, -0.0648, -0.6413); force (6, -3, 11)
C14: at (-0.0332, -0.1564, -0.4402); force (18, 21, 21)
C15: at (0.0059, -0.1371, -0.3082); force (-12, 5, -23)
C16: at (0.0097, -0.1052, 0.2133); force (6, 33, 18)
C17: at (0.0430, -0.0778, 0.3457); force (-17, -17, -61)
H18: at (-0.0299, 0.0572, 0.6086); force (-10, -4, 5)
H19: at (0.1383, 0.0156, 0.5782); force (-5, -3, -1)
H20: at (0.0832, 0.1819, 0.5574); force (-4, -13, 4)
H21: at (-0.0502, 0.2462, 0.3587); force (2, 4, -1)
H22: at (-0.1085, 0.1984, 0.1246); force (3, -5, -2)
H23: at (-0.0930, -0.1393, -0.0298); force (0, 9, 1)
H24: at (-0.1642, 0.0214, -0.0440); force (-9, 5, 5)
H25: at (0.0573, 0.1171, -0.0900); force (-3, -3, 4)
H26: at (0.1852, -0.0557, 0.0228); force (-6, -1, -26)
H27: at (0.2367, -0.0415, -0.1314); force (1, -4, 11)
H28: at (-0.0425, 0.1887, -0.2874); force (-77, 3473, 1520)
H29: at (-0.1130, 0.1632, -0.5206); force (-5, 10, 4)
H30: at (-0.0307, -0.2539, -0.4865); force (-5, -11, -3)
H31: at (0.0407, -0.2207, -0.2493); force (8, -20, 8)
H32: at (0.0268, -0.2040, 0.1727); force (-1, -7, 5)
H33: at (0.0857, -0.1559, 0.4071); force (5, -15, 14)

C=C[C@@H](C=O)OC/C=C\C(F)F:

C1: at (-0.2672, -0.0083, 0.0594); force (-20, -30, 18)
C2: at (-0.1726, -0.1018, 0.0637); force (14, -15, -7)
C3: at (-0.0493, -0.1001, -0.0214); force (-6, 26, -11)
C4: at (-0.0640, -0.2114, -0.1245); force (10, -27, 33)
O5: at (-0.0218, -0.3231, -0.1094); force (-3, 21, -7)
O6: at (-0.0390, 0.0244, -0.0876); force (-31, -141, -168)
C7: at (0.0864, 0.0424, -0.1507); force (-39, 11, 18)
C8: at (0.2002, 0.0781, -0.0596); force (17, 10, 41)
C9: at (0.1982, 0.1226, 0.0661); force (-206, -20, -183)
C10: at (0.0787, 0.1493, 0.1511); force (-3477, 370, -1547)
F11: at (0.0989, 0.2657, 0.2187); force (-130, -258, -157)
F12: at (0.0674, 0.0512, 0.2457); force (-95, 254, -271)
H13: at (-0.2584, 0.0772, -0.0059); force (-14, 7, -12)
H14: at (-0.3546, -0.0157, 0.1224); force (6, 9, -7)
H15: at (-0.1817, -0.1880, 0.1287); force (-7, 11, -6)
H16: at (0.0390, -0.1207, 0.0398); force (-2, 3, 4)
H17: at (-0.1207, -0.1813, -0.2145); force (-6, 5, -17)
H18: at (0.1142, -0.0474, -0.2069); force (6, 5, 0)
H19: at (0.0722, 0.1222, -0.2237); force (5, 1, 1)
H20: at (0.2976, 0.0658, -0.1058); force (-5, -3, 4)
H21: at (0.2921, 0.1428, 0.1162); force (-11, 16, 38)
H22: at (-0.0440, 0.1581, 0.0824); force (3991, -254, 2234)